# Proton affinities (calculated, gas phase, 298.15 K, ±2 kJ/mol)

## COC(=O)C(N)C(=O)NCC(F)(F)F

ion formed: atom; proton affinity (kJ/mol)
- COC(=O)C([NH3+])C(=O)NCC(F)(F)F: N; 921
- COC(=O)C(N)C(=[OH+])NCC(F)(F)F: O; 902

## COc1ccnc(NO)n1

- COc1cc[nH+]c(NO)n1: N; 953
- COc1ccnc(NO)[nH+]1: N; 924
- COc1ccnc([NH2+]O)n1: N; 870
- C[OH+]c1ccnc(NO)n1: O; 753

## COc1nc(S(C)(=O)=O)nn1P(C)CC(C)(C)O

- COc1nc(S(C)(=O)=O)[nH+]n1P(C)CC(C)(C)O: N; 943
- COc1[nH+]c(S(C)(=O)=O)nn1P(C)CC(C)(C)O: N; 936
- COc1nc(S(C)(=O)=O)nn1[PH+](C)CC(C)(C)O: P; 919
- COc1nc(S(C)(=O)=[OH+])nn1P(C)CC(C)(C)O: O; 865

## C=CC(CC)SC=CBr

- C=CC(CC)[SH+]C=CBr: S; 836

## CC(=O)c1cccc(Cc2ccccc2)c1

- CC(=[OH+])c1cccc(Cc2ccccc2)c1: O; 876

## CC(=O)Oc1ccccc1CO

- CC(=O)Oc1ccccc1C[OH2+]: O; 869
- CC(=[OH+])Oc1ccccc1CO: O; 868

## CCc1c[nH]cc1Oc1cc(C=NO)ccc1[N+](=O)[O-]

- CCc1c[nH]cc1Oc1cc(C=[NH+]O)ccc1[N+](=O)[O-]: N; 854
- CCc1c[nH]cc1Oc1cc(C=N[OH2+])ccc1[N+](=O)[O-]: O; 743

## Cc1nc(NC(=O)N(OC=NO)c2nnnn2C(=O)P(C)C)co1

- Cc1[nH+]c(NC(=O)N(OC=NO)c2nnnn2C(=O)P(C)C)co1: N; 921
- Cc1nc(NC(=O)N(OC=NO)c2[nH+]nnn2C(=O)P(C)C)co1: N; 901
- Cc1nc(NC(=O)N(OC=NO)c2nnnn2C(=O)[PH+](C)C)co1: P; 894
- Cc1nc(NC(=O)N(OC=NO)c2n[nH+]nn2C(=O)P(C)C)co1: N; 892
- Cc1nc(NC(=[OH+])N(OC=NO)c2nnnn2C(=O)P(C)C)co1: O; 887
- Cc1nc(NC(=O)N(OC=[NH+]O)c2nnnn2C(=O)P(C)C)co1: N; 880
- Cc1nc(NC(=O)N(OC=NO)c2nn[nH+]n2C(=O)P(C)C)co1: N; 852
- Cc1nc(NC(=O)N(OC=NO)c2nnnn2C(=[OH+])P(C)C)co1: O; 814

## C=CC1CCCC(O)O1

- C=CC1CCCC(O)[OH+]1: O; 848

## O=C(O)c1cccc(F)n1

- O=C(O)c1cccc(F)[nH+]1: N; 874
- OC(=[OH+])c1cccc(F)n1: O; 829
- O=C([OH2+])c1cccc(F)n1: O; 749

## COc1cccc(C(=O)CCc2ccccc2)c1

- COc1cccc(C(=[OH+])CCc2ccccc2)c1: O; 896
- C[OH+]c1cccc(C(=O)CCc2ccccc2)c1: O; 788

## CC=NCCO

- CC=[NH+]CCO: N; 948